Calculated conformers (gas phase, atoms numbered as in the SMILES, hydrogens last, from a machine-learned potential, ±0.1 kcal/mol):

CP(C)[C@H]1CC[C@H]2CC[C@@H]([Si](C)(C)C)[C@H]2O1:

{"conformer": "1", "shape": "C1-P2-C4-C5 -73°; C9-C10-Si11-C12 162°; P2 on C4 equatorial; C8 on C7 axial; C10 on C15 equatorial", "delta_e_kcal_per_mol": 0.00}
{"conformer": "2", "shape": "C1-P2-C4-C5 71°; C9-C10-Si11-C12 164°; P2 on C4 equatorial; C8 on C7 axial; C10 on C15 equatorial", "delta_e_kcal_per_mol": 0.86}
{"conformer": "3", "shape": "C1-P2-C4-C5 -55°; C9-C10-Si11-C12 49°; P2 on C4 equatorial; C8 on C7 axial; C10 on C15 equatorial", "delta_e_kcal_per_mol": 2.28}
{"conformer": "4", "shape": "C1-P2-C4-C5 -72°; C9-C10-Si11-C12 167°", "delta_e_kcal_per_mol": 2.44}
{"conformer": "5", "shape": "C1-P2-C4-C5 172°; C9-C10-Si11-C12 170°", "delta_e_kcal_per_mol": 3.01}

OCC/C=C/c1cccc(CO)c1:

{"conformer": "1", "shape": "H14-O1-C2-C3 -50°; O1-C2-C3-C4 64°; C2-C3-C4-C5 -107°; C4-C5-C6-C7 7°; C9-C10-C11-O12 -138°", "delta_e_kcal_per_mol": 0.00}
{"conformer": "2", "shape": "H14-O1-C2-C3 50°; O1-C2-C3-C4 -64°; C2-C3-C4-C5 106°; C4-C5-C6-C7 5°; C9-C10-C11-O12 -136°", "delta_e_kcal_per_mol": 0.01}
{"conformer": "3", "shape": "H14-O1-C2-C3 178°; O1-C2-C3-C4 -62°; C2-C3-C4-C5 -121°; C4-C5-C6-C7 174°; C9-C10-C11-O12 -51°", "delta_e_kcal_per_mol": 1.10}
{"conformer": "4", "shape": "H14-O1-C2-C3 -177°; O1-C2-C3-C4 63°; C2-C3-C4-C5 120°; C4-C5-C6-C7 7°; C9-C10-C11-O12 132°", "delta_e_kcal_per_mol": 1.12}
{"conformer": "5", "shape": "H14-O1-C2-C3 -178°; O1-C2-C3-C4 -176°; C2-C3-C4-C5 -115°; C4-C5-C6-C7 8°; C9-C10-C11-O12 134°", "delta_e_kcal_per_mol": 1.40}

COC(=O)c1cccc2nccnc12:

{"conformer": "1", "shape": "C1-O2-C3-O4 4°; O2-C3-C5-C6 -128°", "delta_e_kcal_per_mol": 0.00}
{"conformer": "2", "shape": "C1-O2-C3-O4 0°; O2-C3-C5-C6 44°", "delta_e_kcal_per_mol": 0.61}
{"conformer": "3", "shape": "C1-O2-C3-O4 -2°; O2-C3-C5-C6 79°", "delta_e_kcal_per_mol": 0.85}
{"conformer": "4", "shape": "C1-O2-C3-O4 -177°; O2-C3-C5-C6 -111°", "delta_e_kcal_per_mol": 5.78}

N=C(Cc1ccc(N)cc1)OCCO:

{"conformer": "1", "shape": "N1-C2-C3-C4 5°; C2-C3-C4-C5 -97°; C6-C7-N8-H20 157°; N1-C2-O11-C12 5°; C2-O11-C12-C13 -70°; hydrogen bond O14-H···N1 1.91 Å", "delta_e_kcal_per_mol": 0.00}
{"conformer": "2", "shape": "N1-C2-C3-C4 2°; C2-C3-C4-C5 87°; C6-C7-N8-H20 26°; N1-C2-O11-C12 7°; C2-O11-C12-C13 -73°; hydrogen bond O14-H···N1 1.90 Å", "delta_e_kcal_per_mol": 0.00}
{"conformer": "3", "shape": "N1-C2-C3-C4 110°; C2-C3-C4-C5 -59°; C6-C7-N8-H20 156°; N1-C2-O11-C12 -10°; C2-O11-C12-C13 75°; hydrogen bond O14-H···N1 1.89 Å", "delta_e_kcal_per_mol": 2.00}
{"conformer": "4", "shape": "N1-C2-C3-C4 -115°; C2-C3-C4-C5 76°; C6-C7-N8-H20 157°; N1-C2-O11-C12 1°; C2-O11-C12-C13 177°", "delta_e_kcal_per_mol": 3.23}
{"conformer": "5", "shape": "N1-C2-C3-C4 -1°; C2-C3-C4-C5 89°; C6-C7-N8-H20 27°; N1-C2-O11-C12 -1°; C2-O11-C12-C13 83°", "delta_e_kcal_per_mol": 3.29}

COc1ccc(N(O)C(=O)O)cc1:

{"conformer": "1", "shape": "C1-O2-C3-C4 0°; C5-C6-N7-O8 0°; C6-N7-O8-H19 -179°; C6-N7-C9-O10 179°; N7-C9-O11-H20 -180°; hydrogen bond O8-H···O10 1.87 Å", "delta_e_kcal_per_mol": 0.00}
{"conformer": "2", "shape": "C1-O2-C3-C4 -1°; C5-C6-N7-O8 -180°; C6-N7-O8-H19 180°; C6-N7-C9-O10 -180°; N7-C9-O11-H20 180°; hydrogen bond O8-H···O10 1.87 Å", "delta_e_kcal_per_mol": 0.13}
{"conformer": "3", "shape": "C1-O2-C3-C4 -2°; C5-C6-N7-O8 -160°; C6-N7-O8-H19 96°; C6-N7-C9-O10 -30°; N7-C9-O11-H20 -9°; hydrogen bond O11-H···O8 1.91 Å", "delta_e_kcal_per_mol": 1.19}
{"conformer": "4", "shape": "C1-O2-C3-C4 0°; C5-C6-N7-O8 -179°; C6-N7-O8-H19 -179°; C6-N7-C9-O10 1°; N7-C9-O11-H20 -179°", "delta_e_kcal_per_mol": 1.84}
{"conformer": "5", "shape": "C1-O2-C3-C4 -180°; C5-C6-N7-O8 180°; C6-N7-O8-H19 177°; C6-N7-C9-O10 0°; N7-C9-O11-H20 180°", "delta_e_kcal_per_mol": 1.88}

O=N[C@H](CCO)CC1CC1:

{"conformer": "1", "shape": "O1-N2-C3-C4 -121°; N2-C3-C4-C5 66°; C3-C4-C5-O6 177°; C4-C5-O6-H16 177°; N2-C3-C7-C8 -67°", "delta_e_kcal_per_mol": 0.00}
{"conformer": "2", "shape": "O1-N2-C3-C4 -101°; N2-C3-C4-C5 -177°; C3-C4-C5-O6 -53°; C4-C5-O6-H16 -64°; N2-C3-C7-C8 -63°", "delta_e_kcal_per_mol": 0.15}
{"conformer": "3", "shape": "O1-N2-C3-C4 -123°; N2-C3-C4-C5 68°; C3-C4-C5-O6 177°; C4-C5-O6-H16 68°; N2-C3-C7-C8 -67°", "delta_e_kcal_per_mol": 0.24}
{"conformer": "4", "shape": "O1-N2-C3-C4 -109°; N2-C3-C4-C5 179°; C3-C4-C5-O6 -54°; C4-C5-O6-H16 -65°; N2-C3-C7-C8 -65°", "delta_e_kcal_per_mol": 0.39}
{"conformer": "5", "shape": "O1-N2-C3-C4 4°; N2-C3-C4-C5 172°; C3-C4-C5-O6 -56°; C4-C5-O6-H16 -175°; N2-C3-C7-C8 68°", "delta_e_kcal_per_mol": 0.45}